# Electron affinities of radicals, computed (isolated molecules, 298.15 K, ±0.02 eV)

radical: anion; electron affinity (eV)
- O=c1ccoc([S])c1: O=c1ccoc([S-])c1; 3.225
- [C]#CCN(S)C(=O)O: [C-]#CCN(S)C(=O)O; 3.646
- C#CCN([S])C(=O)O: C#CCN([S-])C(=O)O; 2.643
- [C]#CN(CCO)C(=O)O: [C-]#CN(CCO)C(=O)O; 3.550
- C#CN(CC[O])C(=O)O: C#CN(CC[O-])C(=O)O; 2.251
- C#CN(CCO)C([O])=O: C#CN(CCO)C(=O)[O-]; 4.256
- [C]#CN(S)C(=O)O: [C-]#CN(S)C(=O)O; 3.393
- C#CN([S])C(=O)O: C#CN([S-])C(=O)O; 2.972
- C#CN(S)C([O])=O: C#CN(S)C(=O)[O-]; 4.067
- C=CC[N]C(=O)O: C=CC[N-]C(=O)O; 2.889
- C=CCNC([O])=O: C=CCNC(=O)[O-]; 3.421
- C=CN(C([NH])=O)C(=O)O: C=CN(C([NH-])=O)C(=O)O; 4.089
- C=CN(C(N)=O)C([O])=O: C=CN(C(N)=O)C(=O)[O-]; 4.403
- C=CN(CCl)C([O])=O: C=CN(CCl)C(=O)[O-]; 4.157
- C=CN(N)C([O])=O: C=CN(N)C(=O)[O-]; 3.883
- C=C[N]C(=O)O: C=C[N-]C(=O)O; 2.665
- C=CNC([O])=O: C=CNC(=O)[O-]; 3.736
- [CH2]C(=O)CNC(=O)O: [CH2-]C(=O)CNC(=O)O; 2.374
- CC(=O)C[N]C(=O)O: CC(=O)C[N-]C(=O)O; 3.242
- CC(=O)CNC([O])=O: CC(=O)CNC(=O)[O-]; 3.645
- CC(=O)N(F)C([O])=O: CC(=O)N(F)C(=O)[O-]; 4.547
- [CH2]C(=O)NC(=O)O: [CH2-]C(=O)NC(=O)O; 2.831
- CC(=O)[N]C(=O)O: CC(=O)[N-]C(=O)O; 4.087
- CC(=O)NC([O])=O: CC(=O)NC(=O)[O-]; 4.101